Enthalpies of isomers of C9H9NO (calculated, isolated molecules, 298.15 K, ±0.2 kcal/mol):

{"isomer": "CC#C[C@H]1N[C@@H]1c1ccco1", "relative_enthalpy_kcal_per_mol": 0.0}
{"isomer": "CC#C[C@H]1N[C@H]1c1ccco1", "relative_enthalpy_kcal_per_mol": 1.2}